Conformers of C#C[C@@H]1CN=NN1, calculated (gas phase, atoms numbered as in the SMILES, hydrogens last, ±0.4 kJ/mol):

| conformer | shape | relative energy (kJ/mol) |
| --- | --- | --- |
| 1 | differs in other angles | 0.0 |
| 2 | differs in other angles | 5.2 |

12
C#C[C@@H]1CN=NN1 conformer 1, 0.0 kJ/mol
C 0.107 2.420 0.542
C -0.024 1.341 0.019
C -0.160 0.027 -0.614
C -0.924 -0.987 0.243
N 0.145 -1.725 0.951
N 1.238 -1.515 0.403
N 1.117 -0.691 -0.715
H 0.221 3.369 1.004
H -0.602 0.134 -1.601
H -1.462 -1.704 -0.376
H -1.604 -0.540 0.960
H 1.948 -0.128 -0.815

12
C#C[C@@H]1CN=NN1 conformer 2, 5.2 kJ/mol
C 1.999 0.766 -1.500
C 1.114 0.581 -0.705
C 0.065 0.353 0.278
C -0.122 -1.110 0.683
N -1.576 -1.207 0.941
N -2.159 -0.241 0.419
N -1.281 0.600 -0.251
H 2.773 0.925 -2.209
H 0.255 0.970 1.163
H 0.437 -1.404 1.564
H 0.117 -1.781 -0.142
H -1.622 1.548 -0.240